Reaction thermochemistry, calculated (isolated molecules, 298.15 K, ±0.7 kcal/mol):

reaction: reaction enthalpy (kcal/mol) | ΔG (kcal/mol) | log10 K
Nc1nc2ccc(F)cc2[nH]1 + ClCl = Nc1nc2c(Cl)cc(F)cc2[nH]1 + Cl: -27.9 | -27.4 | 20.1
O=Cc1cc(F)oc1C(=O)O + C = C=O + Cc1cc(F)oc1C(=O)O: 8.8 | 7.0 | -5.1
O=C(C=Cc1ccncc1)OCC1CC1 + C = CC=Cc1ccncc1 + O=COCC1CC1: 9.5 | 6.6 | -4.8